Relaxed molecules, computed positions (Å). Atoms in no particular order

atom	x (Å)	y (Å)	z (Å)
O1	1.46	-0.32	0.17
C2	3.55	1.44	0.93
H3	4.44	2.01	1.16
H4	0.32	2.43	1.20
C5	-1.48	-2.49	-1.91
C6	-0.76	-1.48	-1.28
H7	0.28	-1.34	-1.49
N8	-2.77	-2.74	-1.69
H9	-0.99	-3.13	-2.63
H10	-3.34	-0.29	0.56
C11	-3.40	-1.95	-0.81
H12	-4.45	-2.17	-0.64
O13	-1.49	1.35	0.85
C14	2.37	2.31	1.24
N15	1.09	1.81	0.96
C16	-0.82	0.48	0.34
H17	3.54	1.14	-0.12
C18	-1.43	-0.67	-0.37
O19	2.45	3.42	1.71
H20	3.51	0.53	1.51
C21	0.72	0.59	0.47
C22	-2.79	-0.91	-0.14

Bonds of each atom but hydrogen, with their lengths:
O1: C21 1.21
C2: H3 1.08, C14 1.50, H17 1.09, H20 1.08
C5: C6 1.39, N8 1.33, H9 1.08
C6: C5 1.39, H7 1.07, C18 1.39
N8: C5 1.33, C11 1.34
C11: N8 1.34, H12 1.09, C22 1.38
O13: C16 1.21
C14: C2 1.50, N15 1.40, O19 1.21
N15: H4 1.02, C14 1.40, C21 1.37
C16: O13 1.21, C18 1.48, C21 1.55
C18: C6 1.39, C16 1.48, C22 1.40
O19: C14 1.21
C21: O1 1.21, N15 1.37, C16 1.55
C22: H10 1.08, C11 1.38, C18 1.40

Double bonds: O1=C21, O13=C16, C14=O19
Aromatic bonds: C5:C6, C5:N8, C6:C18, N8:C11, C11:C22, C18:C22

SMILES: CC(=O)NC(=O)C(=O)c1ccncc1

Atoms in the order of the SMILES: C2, C14, O19, N15, C21, O1, C16, O13, C18, C6, C5, N8, C11, C22

atom	x (Å)	y (Å)	z (Å)
C1	0.52	-0.48	0.38
F2	-3.18	0.29	0.13
C3	-2.03	-0.04	0.84
H4	2.26	-0.71	-0.96
C5	-0.85	-0.01	-0.07
H6	0.96	1.19	1.71
H7	-2.17	-1.04	1.26
H8	0.54	-1.57	0.50
F9	0.19	-0.34	2.71
H10	-1.73	0.63	-1.90
H11	0.50	-0.75	-2.63
H12	-1.93	0.67	1.66
C13	1.43	-0.02	-0.78
C14	-0.85	0.32	-1.36
C15	0.98	0.10	1.69
H16	0.79	0.98	-2.63
H17	1.86	0.95	-0.53
F18	2.24	-0.31	1.97
C19	0.50	0.14	-1.99

Bonds of each atom but hydrogen, with their lengths:
C1: C5 1.52, H8 1.10, C13 1.54, C15 1.50
F2: C3 1.39
C3: F2 1.39, C5 1.49, H7 1.09, H12 1.09
C5: C1 1.52, C3 1.49, C14 1.33
F9: C15 1.36
C13: C1 1.54, H4 1.09, H17 1.09, C19 1.53
C14: C5 1.33, H10 1.08, C19 1.50
C15: C1 1.50, H6 1.09, F9 1.36, F18 1.35
F18: C15 1.35
C19: H11 1.10, C13 1.53, C14 1.50, H16 1.10

Double bond: C5=C14

SMILES: FCC1=CCC[C@H]1C(F)F

Atoms in the order of the SMILES: F2, C3, C5, C14, C19, C13, C1, C15, F9, F18

atom	x (Å)	y (Å)	z (Å)
H1	2.82	0.63	1.08
N2	-1.04	0.71	-0.94
C3	-1.64	0.44	0.27
O4	-0.99	0.12	1.24
H5	0.65	0.94	-2.14
H6	-3.37	1.66	0.48
F7	2.68	-1.98	1.73
C8	2.28	-0.06	0.44
H9	-3.55	0.00	1.07
C10	1.26	0.29	-0.28
H11	-3.59	0.34	-0.67
F12	4.06	-1.55	0.14
C13	0.34	0.65	-1.15
C14	-3.14	0.61	0.28
F15	2.09	-2.29	-0.32
H16	-1.61	0.97	-1.72
C17	2.77	-1.48	0.49

Bonds of each atom but hydrogen, with their lengths:
N2: C3 1.38, C13 1.40, H16 1.00
C3: N2 1.38, O4 1.21, C14 1.51
O4: C3 1.21
F7: C17 1.34
C8: H1 1.09, C10 1.30, C17 1.50
C10: C8 1.30, C13 1.32
F12: C17 1.34
C13: N2 1.40, H5 1.08, C10 1.32
C14: C3 1.51, H6 1.09, H9 1.08, H11 1.09
F15: C17 1.33
C17: F7 1.34, C8 1.50, F12 1.34, F15 1.33

Double bonds: C3=O4, C8=C10, C10=C13

SMILES: CC(=O)NC=C=CC(F)(F)F

Atoms in the order of the SMILES: C14, C3, O4, N2, C13, C10, C8, C17, F15, F7, F12